Conformers (computed, gas phase, atoms numbered as in the SMILES, hydrogens last, ±0.004 eV):

**O=C[C@H]1C[C@H]([N+](=O)[O-])CO1**

conformer: shape, energy above the lowest (eV)
1: O1-C2-C3-C4 19°; C4-C5-N6-O7 -9°, 0.000
2: O1-C2-C3-C4 29°; C4-C5-N6-O7 -53°, 0.063
3: O1-C2-C3-C4 -102°; C4-C5-N6-O7 128°, 0.093

**O=C[C@H]1C[C@@H]([N+](=O)[O-])CO1**

1: O1-C2-C3-C4 59°; C4-C5-N6-O7 -160°, 0.000
2: O1-C2-C3-C4 -118°; C4-C5-N6-O7 -158°, 0.071
3: O1-C2-C3-C4 94°; C4-C5-N6-O7 -127°, 0.103

**C=CCC(=O)CC(=O)Oc1ccccc1**

1: C1-C2-C3-C4 -115°; C2-C3-C4-O5 -139°; C3-C4-C6-C7 49°; C4-C6-C7-O8 20°; C6-C7-O9-C10 -179°, 0.000
2: C1-C2-C3-C4 -116°; C2-C3-C4-O5 -101°; C3-C4-C6-C7 -173°; C4-C6-C7-O8 -99°; C6-C7-O9-C10 -169°, 0.015
3: C1-C2-C3-C4 130°; C2-C3-C4-O5 17°; C3-C4-C6-C7 -172°; C4-C6-C7-O8 -99°; C6-C7-O9-C10 -169°, 0.027
4: C1-C2-C3-C4 110°; C2-C3-C4-O5 -147°; C3-C4-C6-C7 62°; C4-C6-C7-O8 -14°; C6-C7-O9-C10 -179°, 0.039
5: C1-C2-C3-C4 106°; C2-C3-C4-O5 102°; C3-C4-C6-C7 -49°; C4-C6-C7-O8 112°; C6-C7-O9-C10 178°, 0.041

**c1cc2cc3c(cc2cn1)CCCC3**

1: differs in other angles, 0.000
2: differs in other angles, 0.067

**C[C@H]1OCSc2ccc(C(=O)c3nocc3C=O)cc21**

1: C8-C9-C10-O11 -9°; C9-C10-C12-N13 -26°; C15-C16-C17-O18 -2°, 0.000
2: C8-C9-C10-O11 -168°; C9-C10-C12-N13 27°; C15-C16-C17-O18 2°, 0.011
3: C8-C9-C10-O11 10°; C9-C10-C12-N13 25°; C15-C16-C17-O18 2°, 0.036
4: C8-C9-C10-O11 -166°; C9-C10-C12-N13 27°; C15-C16-C17-O18 3°, 0.038
5: C8-C9-C10-O11 175°; C9-C10-C12-N13 77°; C15-C16-C17-O18 -170°, 0.131